# Calculated geometry (gas phase, Å, at the energy minimum)

## FC(F)/C=N/Cc1ccc(Cl)cc1, C9H8ClF2N

Rotational constants (GHz): 1.926, 0.220, 0.215

21
FC(F)/C=N/Cc1ccc(Cl)cc1 C9H8ClF2N
F 2.6158 3.3866 0.2187
C 2.5554 2.6239 -0.9027
F 2.8445 3.4392 -1.9503
C 1.1689 2.0842 -1.0624
N 1.0019 0.8341 -1.1457
C -0.3661 0.3552 -1.2952
C -0.7088 -0.6006 -0.1828
C 0.0955 -1.7136 0.0629
C -0.2142 -2.6014 1.0829
C -1.3417 -2.3711 1.8632
Cl -1.7312 -3.4739 3.1396
C -2.1553 -1.2719 1.6388
C -1.8283 -0.3886 0.6139
H 3.3025 1.8370 -0.8436
H 0.3620 2.8217 -1.0990
H -1.0893 1.1774 -1.3190
H -0.4139 -0.1657 -2.2531
H 0.9762 -1.8773 -0.5424
H 0.4061 -3.4634 1.2777
H -3.0243 -1.1077 2.2582
H -2.4558 0.4758 0.4402

## FC(F)C/N=C/c1ccco1, C7H7F2NO

Rotational constants (GHz): 3.937, 0.402, 0.399

18
FC(F)C/N=C/c1ccco1 C7H7F2NO
F -1.8207 2.7373 -0.0037
C -0.8297 2.9987 0.8867
F -0.6386 4.3440 0.8891
C 0.4428 2.3145 0.4543
N 0.2856 0.8861 0.5992
C 0.4099 0.1897 -0.4589
C 0.2601 -1.2493 -0.4374
C -0.0226 -2.1549 0.5401
C -0.0351 -3.4311 -0.0936
C 0.2408 -3.2045 -1.4042
O 0.4244 -1.8829 -1.6353
H -1.1711 2.6919 1.8730
H 1.2374 2.6549 1.1187
H 0.6699 2.6326 -0.5692
H 0.6341 0.6297 -1.4347
H -0.1983 -1.9207 1.5743
H -0.2241 -4.3872 0.3598
H 0.3353 -3.8486 -2.2582